# Heats of reaction, computed (isolated molecules, 298.15 K, ±0.5 kcal/mol)

reaction,type,heat of reaction (kcal/mol),Gibbs energy of reaction (kcal/mol)
CC(Cl)(C#N)C#N + Cl → CC(C#N)C#N + ClCl,reverse of the chlorination of a saturated carbon,20.5,19.8
C#N + CC(C)C1CCC1 → CC(C#N)C1CCC1 + C,reverse of the exchange of groups with methane,-9.9,-9.6
CC(C#N)C(O)CO → CC(C#N)C1CO1 + O,reverse of the opening of the epoxide with water,23.3,12.6
CC(CBr)C(N)=O → CC(C#N)CBr + O,reverse of the addition of water to the C≡N bond,19.0,7.6